**Computed conformers (gas phase, atoms numbered as in the SMILES, hydrogens last, ±0.1 kcal/mol)**

**C[C@@H]1CN[C@@]2(S(C)(=O)=O)[C@@H](CCO[C@H]2/C=C\c2ccccc2)C1**

| conformer | shape | relative energy (kcal/mol) |
| --- | --- | --- |
| 1 | N4-C5-S6-C7 -151°; O13-C14-C15-C16 -87°; C15-C16-C17-C18 36°; C1 on C2 axial; S6 on C5 axial; C14 on C5 equatorial; C11 on C10 equatorial; N4 on C5 equatorial; S6 on C5 axial; C23 on C10 equatorial; C15 on C14 axial | 0.00 |
| 2 | N4-C5-S6-C7 -154°; O13-C14-C15-C16 -28°; C15-C16-C17-C18 -40°; C1 on C2 axial; S6 on C5 axial; C14 on C5 equatorial; C11 on C10 equatorial; N4 on C5 equatorial; S6 on C5 axial; C23 on C10 equatorial; C15 on C14 axial | 1.51 |
| 3 | N4-C5-S6-C7 -150°; O13-C14-C15-C16 -132°; C15-C16-C17-C18 -113°; C1 on C2 axial; S6 on C5 axial; C14 on C5 equatorial; C11 on C10 equatorial; N4 on C5 equatorial; S6 on C5 axial; C23 on C10 equatorial; C15 on C14 axial | 2.26 |
| 4 | N4-C5-S6-C7 -146°; O13-C14-C15-C16 -85°; C15-C16-C17-C18 36°; hydrogen bond N4-H···O8 2.12 Å | 3.52 |
| 5 | N4-C5-S6-C7 -45°; O13-C14-C15-C16 -137°; C15-C16-C17-C18 56° | 4.84 |

**C[C@@H]1CN[C@@]2(S(C)(=O)=O)[C@H](CCO[C@@H]2/C=C\c2ccccc2)C1**

| conformer | shape | relative energy (kcal/mol) |
| --- | --- | --- |
| 1 | N4-C5-S6-C7 -148°; O13-C14-C15-C16 45°; C15-C16-C17-C18 -153°; hydrogen bond N4-H···O9 2.20 Å | 0.00 |
| 2 | N4-C5-S6-C7 -152°; O13-C14-C15-C16 9°; C15-C16-C17-C18 54°; hydrogen bond N4-H···O9 2.18 Å | 0.80 |
| 3 | N4-C5-S6-C7 -160°; O13-C14-C15-C16 97°; C15-C16-C17-C18 138° | 0.97 |
| 4 | N4-C5-S6-C7 -160°; O13-C14-C15-C16 97°; C15-C16-C17-C18 -40° | 1.32 |